**Calculated electron affinities of radicals (gas phase, 298.15 K, machine-learned potential, ±0.5 kcal/mol)**

| radical | anion | electron affinity (kcal/mol) |
| --- | --- | --- |
| CC(C[NH])CCBr | CC(C[NH-])CCBr | 24.2 |
| CC(CN)C[CH]C(N)=O | CC(CN)C[CH-]C(N)=O | 34.8 |
| C[C](CCS)C(N)=O | C[C-](CCS)C(N)=O | 35.1 |
| CC(CC[S])C(C)(C)C | CC(CC[S-])C(C)(C)C | 48.0 |
| C[C](CCS)S(C)(=O)=O | C[C-](CCS)S(C)(=O)=O | 48.1 |
| [CH2]S(=O)(=O)C(C)CCS | [CH2-]S(=O)(=O)C(C)CCS | 54.8 |
| CC(CC[S])C(F)(F)F | CC(CC[S-])C(F)(F)F | 55.5 |
| CC(CC[S])[N+](=O)[O-] | CC(CC[S-])[N+](=O)[O-] | 58.3 |
| CC(CC[S])S(C)(=O)=O | CC(CC[S-])S(C)(=O)=O | 60.5 |
| CC(CC[S])C(N)=O | CC(CC[S-])C(N)=O | 61.4 |
| CC(CC[S])N[N+](=O)[O-] | CC(CC[S-])N[N+](=O)[O-] | 66.1 |
| CC(CN)CCC([NH])=O | CC(CN)CCC([NH-])=O | 67.9 |
| CC(CCS)C([NH])=O | CC(CCS)C([NH-])=O | 71.2 |